**Conformers, computed (isolated molecules, atoms numbered as in the SMILES, hydrogens last, ±0.1 kcal/mol)**

C=C(Br)CO/C=C\C1CCC1:

conformer: shape | energy above the lowest (kcal/mol)
- 1: C1-C2-C4-O5 -2°; C2-C4-O5-C6 -80°; C4-O5-C6-C7 164°; C6-C7-C8-C9 125° | 0.00
- 2: C1-C2-C4-O5 3°; C2-C4-O5-C6 80°; C4-O5-C6-C7 -158°; C6-C7-C8-C9 122° | 0.06
- 3: C1-C2-C4-O5 -123°; C2-C4-O5-C6 67°; C4-O5-C6-C7 -150°; C6-C7-C8-C9 133° | 1.04
- 4: C1-C2-C4-O5 0°; C2-C4-O5-C6 176°; C4-O5-C6-C7 167°; C6-C7-C8-C9 -131° | 1.12
- 5: C1-C2-C4-O5 2°; C2-C4-O5-C6 79°; C4-O5-C6-C7 -171°; C6-C7-C8-C9 51° | 1.17

C=C(Br)CO/C=C/NC(C)=O:

- 1: C1-C2-C4-O5 0°; C2-C4-O5-C6 180°; C4-O5-C6-C7 0°; C6-C7-N8-C9 -179°; C7-N8-C9-C10 178° | 0.00
- 2: C1-C2-C4-O5 5°; C2-C4-O5-C6 82°; C4-O5-C6-C7 -8°; C6-C7-N8-C9 179°; C7-N8-C9-C10 178° | 0.40
- 3: C1-C2-C4-O5 1°; C2-C4-O5-C6 79°; C4-O5-C6-C7 -168°; C6-C7-N8-C9 -2°; C7-N8-C9-C10 -180° | 0.70
- 4: C1-C2-C4-O5 119°; C2-C4-O5-C6 178°; C4-O5-C6-C7 2°; C6-C7-N8-C9 -180°; C7-N8-C9-C10 179° | 0.82
- 5: C1-C2-C4-O5 6°; C2-C4-O5-C6 82°; C4-O5-C6-C7 -9°; C6-C7-N8-C9 0°; C7-N8-C9-C10 -179° | 0.99

C=C(Br)CO/C=C\OC(C)=O:

- 1: C1-C2-C4-O5 7°; C2-C4-O5-C6 78°; C4-O5-C6-C7 -1°; C6-C7-O8-C9 -165°; C7-O8-C9-C10 179° | 0.00
- 2: C1-C2-C4-O5 4°; C2-C4-O5-C6 80°; C4-O5-C6-C7 -163°; C6-C7-O8-C9 -179°; C7-O8-C9-C10 180° | 0.04
- 3: C1-C2-C4-O5 2°; C2-C4-O5-C6 81°; C4-O5-C6-C7 -165°; C6-C7-O8-C9 -177°; C7-O8-C9-C10 -179° | 0.04
- 4: C1-C2-C4-O5 -3°; C2-C4-O5-C6 -81°; C4-O5-C6-C7 156°; C6-C7-O8-C9 -178°; C7-O8-C9-C10 -180° | 0.07

C=C(Br)CO/C=C\OC(F)(F)F:

- 1: C1-C2-C4-O5 4°; C2-C4-O5-C6 80°; C4-O5-C6-C7 -168°; C6-C7-O8-C9 176°; C7-O8-C9-F10 180° | 0.00
- 2: C1-C2-C4-O5 5°; C2-C4-O5-C6 80°; C4-O5-C6-C7 -2°; C6-C7-O8-C9 -143°; C7-O8-C9-F10 179° | 0.30
- 3: C1-C2-C4-O5 -1°; C2-C4-O5-C6 178°; C4-O5-C6-C7 168°; C6-C7-O8-C9 171°; C7-O8-C9-F10 59° | 0.92
- 4: C1-C2-C4-O5 0°; C2-C4-O5-C6 -180°; C4-O5-C6-C7 -1°; C6-C7-O8-C9 -179°; C7-O8-C9-F10 -60° | 1.44

C=C(Br)CO/C=C/Oc1ccccc1:

- 1: C1-C2-C4-O5 8°; C2-C4-O5-C6 79°; C4-O5-C6-C7 -4°; C6-C7-O8-C9 132°; C7-O8-C9-C10 165° | 0.00
- 2: C1-C2-C4-O5 7°; C2-C4-O5-C6 82°; C4-O5-C6-C7 -10°; C6-C7-O8-C9 -134°; C7-O8-C9-C10 17° | 0.71
- 3: C1-C2-C4-O5 -3°; C2-C4-O5-C6 -77°; C4-O5-C6-C7 171°; C6-C7-O8-C9 135°; C7-O8-C9-C10 167° | 1.17
- 4: C1-C2-C4-O5 -1°; C2-C4-O5-C6 179°; C4-O5-C6-C7 0°; C6-C7-O8-C9 -1°; C7-O8-C9-C10 -88° | 2.62
- 5: C1-C2-C4-O5 6°; C2-C4-O5-C6 82°; C4-O5-C6-C7 -10°; C6-C7-O8-C9 3°; C7-O8-C9-C10 88° | 2.78

C=C(Br)CO/C=C/[Si](C)(C)C:

- 1: C1-C2-C4-O5 0°; C2-C4-O5-C6 180°; C4-O5-C6-C7 0°; C6-C7-Si8-C9 0° | 0.00
- 2: C1-C2-C4-O5 5°; C2-C4-O5-C6 82°; C4-O5-C6-C7 -5°; C6-C7-Si8-C9 123° | 0.03
- 3: C1-C2-C4-O5 -135°; C2-C4-O5-C6 72°; C4-O5-C6-C7 2°; C6-C7-Si8-C9 121° | 1.36
- 4: C1-C2-C4-O5 6°; C2-C4-O5-C6 82°; C4-O5-C6-C7 -7°; C6-C7-Si8-C9 -175° | 1.38
- 5: C1-C2-C4-O5 119°; C2-C4-O5-C6 178°; C4-O5-C6-C7 2°; C6-C7-Si8-C9 56° | 2.41